Vibrations of COC[C@H](C)[N+](=O)[O-], C4H9NO3 (computed, gas phase, harmonic)

Harmonic vibrations (cm^-1): 49, 68, 108, 169, 217, 224, 264, 321, 372, 443, 563, 644, 742, 876, 935, 967, 1002, 1100, 1147, 1162, 1184, 1202, 1245, 1277, 1334, 1353, 1398, 1422, 1441, 1482, 1500, 1502, 1506, 1512, 1522, 1620, 2992, 3004, 3045, 3055, 3064, 3130, 3140, 3148, 3152
Zero-point energy: 88.1 kcal/mol
Entropy at 298.15 K (vibrations below 60 cm^-1 counted as 60): 393.5 J/(mol K)
Rotational constants (GHz): 3.029, 1.433, 1.188